# Geometry, calculated (gas phase, Å, at the energy minimum)

14
C4H5ClF2O2
C -0.267 0.584 -0.077
H 0.376 1.390 -0.421
C 1.420 -0.596 1.364
H -2.518 1.283 -2.214
Cl 1.533 -1.066 -1.264
O -1.927 -0.699 -1.255
H 2.065 -1.465 1.479
C 0.520 -0.688 0.152
O -1.769 1.502 -1.645
F 2.194 0.512 1.308
H -0.718 0.899 0.867
C -1.393 0.358 -1.050
F 0.638 -0.483 2.470
H -0.154 -1.531 0.284
SMILES: O=C(O)C[C@@H](Cl)C(F)F

21
C7H11ClO2
C 0.893 -0.399 1.518
H 1.564 2.539 0.759
C 0.280 0.684 0.596
C -0.202 0.238 -0.758
C 1.612 1.455 0.691
H -0.515 1.225 1.113
H -2.287 -0.075 -0.299
Cl -0.574 1.682 -1.765
H -3.219 -1.897 -2.991
H 1.361 -1.189 0.928
H 2.955 0.318 2.118
H -1.237 -1.452 0.030
H 1.596 1.176 2.863
O -3.097 -1.457 -2.140
H 0.588 -0.287 -1.294
C -1.434 -0.637 -0.673
C -1.772 -1.276 -1.993
H 2.272 1.177 -0.130
H 0.253 -0.849 2.274
O -0.969 -1.625 -2.817
C 1.932 0.651 1.971
SMILES: O=C(O)C[C@@H](Cl)C1CCC1

14
C4H6BrClO2
H 2.473 2.602 0.248
H -0.929 -2.127 0.857
H -0.571 0.822 1.051
Cl 0.994 -1.555 -1.262
C -1.332 -1.578 0.011
H -1.660 -2.265 -0.760
C -0.334 -0.584 -0.539
O 2.022 1.884 0.711
Br -2.931 -0.667 0.641
C 0.246 0.343 0.506
O 0.875 1.902 -1.214
C 1.062 1.441 -0.121
H -0.763 -0.011 -1.356
H 0.850 -0.207 1.226
SMILES: O=C(O)C[C@@H](Cl)CBr